Computed geometry (isolated molecules, Å, at the energy minimum)

NC(=O)/C=N/CC1CCC1, C7H12N2O:

Rotational constants (GHz): 3.453, 0.546, 0.524

22
C7H12N2O
H -1.883 1.006 -0.779
C -0.853 0.700 -0.588
H 1.387 -0.791 -1.015
N 0.291 2.084 3.172
H -0.215 1.115 -1.379
C -0.998 -1.544 -1.939
N -0.473 1.199 0.721
H -0.559 1.576 3.003
C -0.756 -0.810 -0.601
H 0.824 -2.828 -2.345
H 0.560 2.368 4.094
C 0.649 -1.451 -0.554
C 1.113 2.339 2.135
H -1.388 -1.227 0.185
H 1.270 2.066 -0.036
O 2.180 2.922 2.214
H -0.715 -0.913 -2.782
H 1.027 -1.787 0.408
C 0.145 -2.512 -1.558
H -1.986 -1.959 -2.120
H -0.240 -3.391 -1.045
C 0.619 1.838 0.810

NC(=O)/C=N\CC1CCC1, C7H12N2O:

Rotational constants (GHz): 3.313, 0.651, 0.597

22
C7H12N2O
N -2.875 2.787 0.741
H 2.662 0.242 0.060
H 0.258 -1.875 -2.246
O -2.103 1.204 -0.677
H -3.630 3.012 0.120
C 0.799 -1.842 -1.304
H -1.419 -0.767 0.273
C 0.606 -0.601 -0.406
H 2.562 -0.887 -2.179
C -0.971 1.515 1.433
C 2.311 -1.522 -1.330
H -0.212 -1.568 1.309
H -0.797 2.329 2.137
C -2.024 1.788 0.386
H -2.835 3.220 1.643
H 2.249 -1.293 0.847
C -0.421 -0.685 0.704
N -0.278 0.464 1.590
H 0.403 0.278 -1.018
H 0.603 -2.757 -0.743
C 2.106 -0.686 -0.048
H 3.008 -2.356 -1.291

NC(=O)C/N=C/B(O)O, C3H7BN2O3:

Rotational constants (GHz): 4.490, 0.653, 0.599

16
C3H7BN2O3
H -0.002 -1.882 0.831
C -0.029 0.056 -2.416
H -1.023 1.774 -2.857
O 0.010 1.196 2.550
H 0.328 1.569 1.721
H -0.480 1.639 -1.202
H 0.432 -1.695 -1.305
C 0.083 -0.802 0.990
H 1.755 -0.532 -1.471
N -0.541 1.274 -2.133
N 0.418 -0.030 0.026
C 0.688 -0.633 -1.265
O -0.612 -0.913 3.419
O -0.094 -0.471 -3.509
B -0.188 -0.136 2.394
H -0.743 -0.413 4.227

NC(=O)C/N=C/Br, C3H5BrN2O:

Rotational constants (GHz): 7.240, 0.558, 0.528

12
C3H5BrN2O
H 2.151 -1.633 -1.026
N -0.616 -0.097 0.825
H 0.695 1.501 0.691
O 1.733 0.745 -1.753
C 0.146 0.842 0.017
H 0.963 -1.563 0.253
H -0.470 1.459 -0.640
C -1.861 0.045 0.839
H -2.429 0.807 0.309
C 1.189 0.146 -0.847
N 1.459 -1.130 -0.504
Br -2.960 -1.120 1.836

NC(=O)C/N=C/C(=O)O, C4H6N2O3:

Rotational constants (GHz): 4.740, 0.694, 0.637

15
C4H6N2O3
O 2.520 0.292 1.489
H -0.838 2.107 -2.370
H 0.336 1.436 -1.272
N -0.539 1.373 -1.756
H -0.532 -1.024 1.923
H -1.672 -1.105 -0.029
O -2.428 0.177 -2.124
H 2.250 0.256 0.558
H -0.540 -1.611 -1.290
N 0.324 -0.379 0.127
C 0.301 -0.579 1.379
O 1.509 -0.291 3.393
C -1.352 0.310 -1.579
C 1.494 -0.184 2.200
C -0.834 -0.779 -0.649